Calculated electron affinities of radicals (isolated molecules, 298.15 K, from a machine-learned potential, ±0.6 kcal/mol)

radical                          anion                             electron affinity (kcal/mol)
[CH2]C(=O)NCC(=O)C=CCS(C)(=O)=O  [CH2-]C(=O)NCC(=O)C=CCS(C)(=O)=O  54.1
CC(=O)[N]CC(=O)C=CCS(C)(=O)=O    CC(=O)[N-]CC(=O)C=CCS(C)(=O)=O    81.3
CC(=O)NCC(=O)C=C[CH]S(C)(=O)=O   CC(=O)NCC(=O)C=C[CH-]S(C)(=O)=O   73.4
[CH2]S(=O)(=O)CC=CC(=O)CNC(C)=O  [CH2-]S(=O)(=O)CC=CC(=O)CNC(C)=O  64.8